Geometry of CN(C)[C@H]1C[C@H]2CNCOC[C@@H]2[C@H](B(O)O)C1, C11H23BN2O3, calculated (gas phase, Å, at the energy minimum)

40
C11H23BN2O3
H 1.7460 1.3605 -0.8366
H -1.9385 1.3904 -0.0090
H 2.4284 -0.8991 -0.3498
H 0.1182 -2.5877 -2.3943
O -0.4077 -3.3178 -0.5529
H 0.5780 -0.4379 -1.8810
C -1.7440 -3.4515 -1.0657
H -1.6599 -3.6011 -2.1451
C 0.7573 3.3882 1.9462
H -0.0335 3.4102 -1.2911
H 0.2394 -2.8297 1.0504
H -1.1222 -0.8795 0.5754
H 0.5507 4.4443 2.1179
C 0.4908 3.7275 -0.3922
H -2.8930 -2.3453 0.1599
N 0.0503 2.9545 0.7549
H -2.1389 -4.3503 -0.6009
C 0.3740 -0.9904 -0.9537
H 0.2531 4.7767 -0.2196
H 1.5722 3.6550 -0.5764
H 1.8478 3.2654 1.8771
H 1.4333 -2.8493 -1.2521
H 2.2523 1.2722 0.8504
H -0.8303 1.4252 -1.3773
C -2.1841 -1.0513 -1.2447
H 1.9586 -1.1412 3.3233
O 0.7187 -2.4200 1.7877
C 1.4850 0.9536 0.1452
H 0.4043 2.8242 2.8081
B 1.3659 -1.2629 1.4909
C 1.4577 -0.5805 0.0546
H -0.1074 1.0805 1.5569
H -3.0279 -0.3685 -1.1359
C 0.1191 1.5027 0.5709
C -0.9791 1.0170 -0.3726
H -1.9524 -1.0975 -2.3131
N -2.6368 -2.3720 -0.8180
O 2.0320 -0.6368 2.5099
C -0.9927 -0.5087 -0.4488
C 0.4153 -2.4690 -1.3488

Rotational constants (GHz): 0.737, 0.335, 0.267